## Reaction enthalpies from bond strengths, calculated (isolated molecules, 298.15 K, bond dissociation enthalpies in kcal/mol, ±0.6 kcal/mol)

CC(=O)Oc1cccc(C=O)n1 + hydrogen fluoride, F -> CC(=O)F + O=Cc1cccc(O)n1: ΔH -2.0 kcal/mol
  broken: C-O in CC(=O)Oc1cccc(C=O)n1 81.3, F-H in hydrogen fluoride, F 136.3
  formed: C-F in CC(=O)F 121.7, O-H in O=Cc1cccc(O)n1 97.9

CC(=O)Oc1cccc(Cc2ccccc2)n1 + water, O -> CC(=O)Oc1cccc(O)n1 + toluene, Cc1ccccc1: ΔH 2.9 kcal/mol
  broken: C-C in CC(=O)Oc1cccc(Cc2ccccc2)n1 89.1, O-H in water, O 118.6
  formed: C-O in CC(=O)Oc1cccc(O)n1 115.3, C-H in toluene, Cc1ccccc1 89.5

CC(=O)Oc1cccc(F)n1 + hydrogen bromide, Br -> CC(=O)OBr + 2-fluoropyridine, Fc1ccccn1: ΔH 34.8 kcal/mol
  broken: O-C in CC(=O)Oc1cccc(F)n1 98.9, Br-H in hydrogen bromide, Br 87.2
  formed: O-Br in CC(=O)OBr 42.5, C-H in 2-fluoropyridine, Fc1ccccn1 108.8

CC(=O)Oc1cccc(OC(C)=O)n1 + hydrogen chloride, Cl -> CC(=O)Oc1ccc(Cl)c(OC(C)=O)n1 + hydrogen, [H][H]: ΔH 17.1 kcal/mol
  broken: C-H in CC(=O)Oc1cccc(OC(C)=O)n1 115.7, Cl-H in hydrogen chloride, Cl 103.0
  formed: C-Cl in CC(=O)Oc1ccc(Cl)c(OC(C)=O)n1 97.5, H-H in hydrogen, [H][H] 104.1